Conformers, computed (isolated molecules, atoms numbered as in the SMILES, hydrogens last, from a machine-learned potential, ±0.1 kcal/mol)

**CC(=O)CC/C(O)=C/C(N)=O**

{"conformer": "1", "shape": "C1-C2-C4-C5 -164°; C2-C4-C5-C6 76°; C4-C5-C6-O7 70°; C5-C6-O7-H19 -179°; C6-C8-C9-N10 -180°; hydrogen bond O7-H···O11 1.66 Å", "delta_e_kcal_per_mol": 0.00}
{"conformer": "2", "shape": "C1-C2-C4-C5 175°; C2-C4-C5-C6 180°; C4-C5-C6-O7 58°; C5-C6-O7-H19 -180°; C6-C8-C9-N10 180°; hydrogen bond O7-H···O11 1.65 Å", "delta_e_kcal_per_mol": 0.29}
{"conformer": "3", "shape": "C1-C2-C4-C5 -179°; C2-C4-C5-C6 -178°; C4-C5-C6-O7 61°; C5-C6-O7-H19 -180°; C6-C8-C9-N10 179°; hydrogen bond O7-H···O11 1.65 Å", "delta_e_kcal_per_mol": 0.30}

**CC(=O)CC/C(O)=C/C1CCC1**

{"conformer": "1", "shape": "C1-C2-C4-C5 -168°; C2-C4-C5-C6 -80°; C4-C5-C6-O7 68°; C5-C6-O7-H20 -4°; C6-C8-C9-C10 129°; hydrogen bond O7-H···O3 1.83 Å", "delta_e_kcal_per_mol": 0.00}
{"conformer": "2", "shape": "C1-C2-C4-C5 168°; C2-C4-C5-C6 79°; C4-C5-C6-O7 -68°; C5-C6-O7-H20 4°; C6-C8-C9-C10 -53°; hydrogen bond O7-H···O3 1.83 Å", "delta_e_kcal_per_mol": 1.24}
{"conformer": "3", "shape": "C1-C2-C4-C5 173°; C2-C4-C5-C6 78°; C4-C5-C6-O7 -69°; C5-C6-O7-H20 3°; C6-C8-C9-C10 -54°; hydrogen bond O7-H···O3 1.84 Å", "delta_e_kcal_per_mol": 1.29}
{"conformer": "4", "shape": "C1-C2-C4-C5 166°; C2-C4-C5-C6 80°; C4-C5-C6-O7 -68°; C5-C6-O7-H20 4°; C6-C8-C9-C10 132°; hydrogen bond O7-H···O3 1.83 Å", "delta_e_kcal_per_mol": 1.40}

**CC(=O)CC/C(O)=C/[SiH3]**

{"conformer": "1", "shape": "C1-C2-C4-C5 168°; C2-C4-C5-C6 80°; C4-C5-C6-O7 -67°; C5-C6-O7-H17 3°; hydrogen bond O7-H···O3 1.82 Å", "delta_e_kcal_per_mol": 0.00}
{"conformer": "2", "shape": "C1-C2-C4-C5 -178°; C2-C4-C5-C6 -180°; C4-C5-C6-O7 -62°; C5-C6-O7-H17 -180°", "delta_e_kcal_per_mol": 2.27}
{"conformer": "3", "shape": "C1-C2-C4-C5 121°; C2-C4-C5-C6 -66°; C4-C5-C6-O7 -67°; C5-C6-O7-H17 -180°", "delta_e_kcal_per_mol": 2.87}
{"conformer": "4", "shape": "C1-C2-C4-C5 -160°; C2-C4-C5-C6 72°; C4-C5-C6-O7 -176°; C5-C6-O7-H17 180°", "delta_e_kcal_per_mol": 3.18}

**CC(=O)CC/C(O)=C\[SiH3]**

{"conformer": "1", "shape": "C1-C2-C4-C5 -169°; C2-C4-C5-C6 -80°; C4-C5-C6-O7 69°; C5-C6-O7-H17 -3°; hydrogen bond O7-H···O3 1.83 Å", "delta_e_kcal_per_mol": 0.00}
{"conformer": "2", "shape": "C1-C2-C4-C5 -167°; C2-C4-C5-C6 73°; C4-C5-C6-O7 68°; C5-C6-O7-H17 -179°", "delta_e_kcal_per_mol": 1.60}
{"conformer": "3", "shape": "C1-C2-C4-C5 -173°; C2-C4-C5-C6 -176°; C4-C5-C6-O7 68°; C5-C6-O7-H17 -179°", "delta_e_kcal_per_mol": 2.28}
{"conformer": "4", "shape": "C1-C2-C4-C5 58°; C2-C4-C5-C6 64°; C4-C5-C6-O7 -75°; C5-C6-O7-H17 173°", "delta_e_kcal_per_mol": 3.71}

**CC(=O)CC/C(O)=C\c1ccc(Cl)cc1**

{"conformer": "1", "shape": "C1-C2-C4-C5 -169°; C2-C4-C5-C6 -78°; C4-C5-C6-O7 74°; C5-C6-O7-H23 -10°; C6-C8-C9-C10 42°; hydrogen bond O7-H···O3 1.84 Å", "delta_e_kcal_per_mol": 0.00}
{"conformer": "2", "shape": "C1-C2-C4-C5 -163°; C2-C4-C5-C6 -83°; C4-C5-C6-O7 61°; C5-C6-O7-H23 3°; C6-C8-C9-C10 -49°; hydrogen bond O7-H···O3 1.81 Å", "delta_e_kcal_per_mol": 0.55}
{"conformer": "3", "shape": "C1-C2-C4-C5 -165°; C2-C4-C5-C6 -81°; C4-C5-C6-O7 64°; C5-C6-O7-H23 -1°; C6-C8-C9-C10 133°; hydrogen bond O7-H···O3 1.81 Å", "delta_e_kcal_per_mol": 0.55}
{"conformer": "4", "shape": "C1-C2-C4-C5 -77°; C2-C4-C5-C6 -65°; C4-C5-C6-O7 -76°; C5-C6-O7-H23 172°; C6-C8-C9-C10 -120°", "delta_e_kcal_per_mol": 3.29}

**CC(=O)CC/C(O)=C/c1ccccc1**

{"conformer": "1", "shape": "C1-C2-C4-C5 -167°; C2-C4-C5-C6 -79°; C4-C5-C6-O7 68°; C5-C6-O7-H22 -4°; C6-C8-C9-C10 179°; hydrogen bond O7-H···O3 1.81 Å", "delta_e_kcal_per_mol": 0.00}
{"conformer": "2", "shape": "C1-C2-C4-C5 169°; C2-C4-C5-C6 79°; C4-C5-C6-O7 -70°; C5-C6-O7-H22 5°; C6-C8-C9-C10 -3°; hydrogen bond O7-H···O3 1.81 Å", "delta_e_kcal_per_mol": 0.01}